# Calculated reaction enthalpies from bond strengths (isolated molecules, 298.15 K, bond dissociation enthalpies in kcal/mol, from a machine-learned potential, ±0.5 kcal/mol)

COCCC(=O)OC + chloromethane, CCl -> dimethyl ether, COC + COCCC(=O)Cl; broken O-C in COCCC(=O)OC 100.7, C-Cl in chloromethane, CCl 83.6; formed O-C in dimethyl ether, COC 83.5, C-Cl in COCCC(=O)Cl 84.5; ΔH 184.3 - 168.0 = 16.3 kcal/mol